## Bond dissociation enthalpies of FC1CSCS1, computed (isolated molecules, 298.15 K, machine-learned potential, ±0.4 kcal/mol)

bond	radicals formed	bond dissociation enthalpy (kcal/mol)
C-F	fluorine atom ([F]) + [CH]1CSCS1	105.0
C-H	F[C]1CSCS1 + hydrogen atom ([H])	97.0
C-H	FC1[CH]SCS1 + hydrogen atom ([H])	90.1
C-H	FC1CS[CH]S1 + hydrogen atom ([H])	87.5